Effects of one substituent, calculated (gas phase, 298.15 K, from a machine-learned potential, ±0.02 eV)

**Bond dissociation enthalpy**

| substituent | molecule | product | bond dissociation enthalpy (eV) |
| --- | --- | --- | --- |
| benzyl | O=CN(CO)CCc1ccccc1 | O=CN([CH]O)CCc1ccccc1 + [H] | 4.006 |
| H | CN(C=O)CO | CN([CH]O)C=O + [H] | 4.200 |
| trifluoromethyl | O=CN(CO)CC(F)(F)F | O=CN([CH]O)CC(F)(F)F + [H] | 4.180 |
| 2-oxopropyl | CC(=O)CCN(C=O)CO | CC(=O)CCN([CH]O)C=O + [H] | 4.058 |
| propargyl | C#CCCN(C=O)CO | C#CCCN([CH]O)C=O + [H] | 4.031 |
| cyclobutyl | O=CN(CO)CC1CCC1 | O=CN([CH]O)CC1CCC1 + [H] | 4.019 |
| methoxymethyl | COCCN(C=O)CO | COCCN([CH]O)C=O + [H] | 4.109 |
| bromo | O=CN(CO)CBr | O=CN([CH]O)CBr + [H] | 4.165 |

| substituent | molecule | product | bond dissociation enthalpy (eV) |
| --- | --- | --- | --- |
| H | Oc1ccncc1 | Oc1c[c]ncc1 + [H] | 4.653 |
| acetamido | CC(=O)Nc1cnccc1O | CC(=O)Nc1cn[c]cc1O + [H] | 4.709 |
| hydroxymethyl | OCc1cnccc1O | OCc1cn[c]cc1O + [H] | 4.670 |
| hydroxy | Oc1ccncc1O | Oc1c[c]ncc1O + [H] | 4.695 |
| tert-butyl | CC(C)(C)c1cnccc1O | CC(C)(C)c1cn[c]cc1O + [H] | 4.659 |
| mercapto | Oc1ccncc1S | Oc1c[c]ncc1S + [H] | 4.678 |
| bromo | Oc1ccncc1Br | Oc1c[c]ncc1Br + [H] | 4.700 |
| phenyl | Oc1ccncc1-c1ccccc1 | Oc1c[c]ncc1-c1ccccc1 + [H] | 4.674 |

**Deprotonation enthalpy**

| substituent | molecule | product | deprotonation enthalpy (eV) |
| --- | --- | --- | --- |
| cyano | N#CCOC(=O)C(O)C(N)=O | N#C[CH-]OC(=O)C(O)C(N)=O | 15.490 |
| methoxycarbonyl | COC(=O)COC(=O)C(O)C(N)=O | COC(=O)[CH-]OC(=O)C(O)C(N)=O | 15.216 |
| acetyl | CC(=O)COC(=O)C(O)C(N)=O | CC(=O)[CH-]OC(=O)C(O)C(N)=O | 14.821 |
| carboxy | NC(=O)C(O)C(=O)OCC(=O)O | NC(=O)C(O)C(=O)O[CH-]C(=O)O | 15.081 |
| nitro | NC(=O)C(O)C(=O)OC[N+](=O)[O-] | NC(=O)C(O)C(=O)O[CH-][N+](=O)[O-] | 14.686 |
| carbamoyl | NC(=O)COC(=O)C(O)C(N)=O | NC(=O)[CH-]OC(=O)C(O)C(N)=O | 15.870 |
| formyl | NC(=O)C(O)C(=O)OCC=O | NC(=O)C(O)C(=O)O[CH-]C=O | 14.660 |
| methylsulfonyl | CS(=O)(=O)COC(=O)C(O)C(N)=O | CS(=O)(=O)[CH-]OC(=O)C(O)C(N)=O | 15.248 |